Electron affinities of radicals, calculated (isolated molecules, 298.15 K, ±0.5 kcal/mol)

{"radical": "[NH]c1cocc1Cc1ccccc1", "anion": "[NH-]c1cocc1Cc1ccccc1", "electron_affinity_kcal_per_mol": 32.2}
{"radical": "[CH2]C(=O)c1c[nH]c2cc(C(C)(C)C)ccc12", "anion": "[CH2-]C(=O)c1c[nH]c2cc(C(C)(C)C)ccc12", "electron_affinity_kcal_per_mol": 42.6}
{"radical": "CC(=O)C1=C[N]c2cc(C(C)(C)C)ccc21", "anion": "CC(=O)c1c[n-]c2cc(C(C)(C)C)ccc12", "electron_affinity_kcal_per_mol": 69.9}
{"radical": "[CH2]C(=O)CC1NC(=O)C1CCO", "anion": "[CH2-]C(=O)CC1NC(=O)C1CCO", "electron_affinity_kcal_per_mol": 60.6}
{"radical": "CC(=O)[CH]C1NC(=O)C1CCO", "anion": "CC(=O)[CH-]C1NC(=O)C1CCO", "electron_affinity_kcal_per_mol": 63.1}
{"radical": "CC(=O)CC1[N]C(=O)C1CCO", "anion": "CC(=O)CC1[N-]C(=O)C1CCO", "electron_affinity_kcal_per_mol": 76.5}
{"radical": "CC(=O)CC1NC(=O)[C]1CCO", "anion": "CC(=O)CC1NC(=O)[C-]1CCO", "electron_affinity_kcal_per_mol": 48.1}
{"radical": "CC(=O)CC1NC(=O)C1CC[O]", "anion": "CC(=O)CC1NC(=O)C1CC[O-]", "electron_affinity_kcal_per_mol": 57.7}
{"radical": "CSC[N]S(=O)(=O)CS(C)(=O)=O", "anion": "CSC[N-]S(=O)(=O)CS(C)(=O)=O", "electron_affinity_kcal_per_mol": 86.9}
{"radical": "CSCNS(=O)(=O)[CH]S(C)(=O)=O", "anion": "CSCNS(=O)(=O)[CH-]S(C)(=O)=O", "electron_affinity_kcal_per_mol": 83.5}
{"radical": "[CH2]S(=O)(=O)CS(=O)(=O)NCSC", "anion": "[CH2-]S(=O)(=O)CS(=O)(=O)NCSC", "electron_affinity_kcal_per_mol": 68.2}
{"radical": "[NH]C(=O)CC(=O)CC1CC1", "anion": "[NH-]C(=O)CC(=O)CC1CC1", "electron_affinity_kcal_per_mol": 76.1}
{"radical": "NC(=O)[CH]C(=O)CC1CC1", "anion": "NC(=O)[CH-]C(=O)CC1CC1", "electron_affinity_kcal_per_mol": 65.5}
{"radical": "NC(=O)CC(=O)[CH]C1CC1", "anion": "NC(=O)CC(=O)[CH-]C1CC1", "electron_affinity_kcal_per_mol": 51.8}
{"radical": "COC(=O)[C]1CCCCC1C(C)=O", "anion": "COC(=O)[C-]1CCCCC1C(C)=O", "electron_affinity_kcal_per_mol": 44.4}
{"radical": "COC(=O)C1CCCC[C]1C(C)=O", "anion": "COC(=O)C1CCCC[C-]1C(C)=O", "electron_affinity_kcal_per_mol": 42.7}
{"radical": "[CH2]C(=O)C1CCCCC1C(=O)OC", "anion": "[CH2-]C(=O)C1CCCCC1C(=O)OC", "electron_affinity_kcal_per_mol": 47.1}
{"radical": "CN(C)COC(=O)[CH]CO", "anion": "CN(C)COC(=O)[CH-]CO", "electron_affinity_kcal_per_mol": 46.1}
{"radical": "CN(C)COC(=O)CC[O]", "anion": "CN(C)COC(=O)CC[O-]", "electron_affinity_kcal_per_mol": 55.1}
{"radical": "[CH2]C(=O)C1(Br)CCC(C#N)C1", "anion": "[CH2-]C(=O)C1(Br)CCC(C#N)C1", "electron_affinity_kcal_per_mol": 60.7}
{"radical": "CC(=O)C1(Br)CC[C](C#N)C1", "anion": "CC(=O)C1(Br)CC[C-](C#N)C1", "electron_affinity_kcal_per_mol": 37.0}
{"radical": "[CH2]C(=O)OCCC(F)F", "anion": "[CH2-]C(=O)OCCC(F)F", "electron_affinity_kcal_per_mol": 48.1}
{"radical": "CSC1CCC([N]C(C)=O)CC1", "anion": "CSC1CCC([N-]C(C)=O)CC1", "electron_affinity_kcal_per_mol": 65.1}
{"radical": "[CH2]C(=O)NC1CCC(SC)CC1", "anion": "[CH2-]C(=O)NC1CCC(SC)CC1", "electron_affinity_kcal_per_mol": 38.2}
{"radical": "[CH2]C(=O)NN1CCOC(C(N)=O)C1", "anion": "[CH2-]C(=O)NN1CCOC(C(N)=O)C1", "electron_affinity_kcal_per_mol": 43.9}
{"radical": "CC(=O)[N]N1CCOC(C(N)=O)C1", "anion": "CC(=O)[N-]N1CCOC(C(N)=O)C1", "electron_affinity_kcal_per_mol": 59.5}
{"radical": "CC(=O)NN1CCOC(C([NH])=O)C1", "anion": "CC(=O)NN1CCOC(C([NH-])=O)C1", "electron_affinity_kcal_per_mol": 74.8}